Tautomeric equilibria (computed, gas phase, 298.15 K, from a machine-learned potential, ±0.5 kcal/mol)

tautomer A: tautomer B | ΔH (A to B) (kcal/mol) | ΔG (A to B) (kcal/mol) | B at equilibrium (%)
- O=CC1CCCC(Cl)C1: OC=C1CCCC(Cl)C1 | 7.6 | 7.5 | <1
- C=CCC(C(=O)NCC1CC1)[N+](=O)[O-]: C=CCC(=C(O)NCC1CC1)[N+](=O)[O-] | 13.6 | 14.6 | <1
- C=CCC(C(=O)NCC1CC1)[N+](=O)[O-]: C=CCC(C(O)=NCC1CC1)[N+](=O)[O-] | 14.0 | 14.7 | <1
- C=CCC(C(=O)NCC1CC1)[N+](=O)[O-]: C=CCC(C(=O)NCC1CC1)=[N+]([O-])O | 7.5 | 8.1 | <1
- C=CCC(C(=O)NCC1CC1)[N+](=O)[O-]: C=CCC(C(O)=NCC1CC1)=[N+]([O-])O | 19.7 | 20.3 | <1
- COCNC(=O)C(N)N: COCNC(O)C(=N)N | 12.2 | 12.8 | <1
- COCNC(=O)C(N)N: COCN=C(O)C(N)N | 15.4 | 15.6 | <1
- COCNC(=O)C(N)N: COCNC(O)=C(N)N | 24.8 | 24.7 | <1
- CC(C)(C)C(O)C(=O)OCBr: CC(C)(C)C(=O)C(O)OCBr | 10.2 | 10.1 | <1
- CC(C)(C)C(O)C(=O)OCBr: CC(C)(C)C(O)=C(O)OCBr | 25.9 | 25.8 | <1